Distorted molecules: calculated positions (Å) and forces (eV/Å, ±0.009); atoms in the order of the SMILES, hydrogens last

CS(=O)(=O)[C@@H]1CCC=C1C(=O)O

Energy above the relaxed shape: 11.148 eV

atom,x (Å),y (Å),z (Å),Fx (eV/Å),Fy (eV/Å),Fz (eV/Å)
C1,-1.909,-0.994,1.411,11.843,-16.254,1.167
S2,-0.957,-1.134,-0.156,-8.607,-17.519,2.397
O3,0.009,-2.433,0.155,-1.848,5.784,-1.422
O4,-2.260,-1.759,-1.046,4.810,3.004,2.160
C5,-0.542,0.226,-0.722,3.986,8.946,-1.578
C6,0.324,0.051,-1.996,-4.577,-5.193,-1.031
C7,1.715,-0.081,-1.578,2.502,-4.376,-4.231
C8,1.692,0.444,-0.279,13.559,2.751,-0.161
C9,0.621,0.720,0.210,-10.214,1.326,1.197
C10,0.260,1.446,1.377,8.951,-2.009,0.041
O11,-0.645,1.631,2.020,-8.445,1.770,2.638
O12,1.479,1.597,1.976,-0.531,3.810,5.237
H13,-2.505,-1.960,1.586,1.347,1.676,-0.563
H14,-1.077,-0.730,2.164,-1.216,-1.405,-0.505
H15,-2.298,-0.266,1.414,-10.504,17.070,-0.508
H16,-1.312,1.050,-0.603,0.321,-1.434,-0.797
H17,-0.205,-0.988,-2.474,1.753,2.769,0.621
H18,0.189,0.810,-2.666,-0.688,1.968,-1.530
H19,2.348,0.355,-2.520,-0.743,-0.848,3.032
H20,1.964,-1.276,-1.478,-0.209,2.756,-0.381
H21,2.762,0.967,0.203,-3.182,-2.052,-1.239
H22,1.137,2.158,3.014,1.690,-2.540,-4.544

Bond to hydrogen, length, relaxed length, force on H away from its neighbour:
C1–H13 1.148 1.088 -2.195
C1–H14 1.153 1.085 -1.529
C1–H15 0.825 1.085 20.004
C5–H16 1.134 1.088 -1.344
C6–H17 1.260 1.087 -3.255
C6–H18 1.021 1.088 2.557
C7–H19 1.216 1.090 -3.040
C7–H20 1.225 1.090 -2.763
C8–H21 1.285 1.079 -3.950
O12–H22 1.228 0.966 -5.470

CC(C)(C)/C=C\Cl

Energy above the relaxed shape: 0.297 eV

atom,x (Å),y (Å),z (Å),Fx (eV/Å),Fy (eV/Å),Fz (eV/Å)
C1,1.363,-0.702,0.162,-0.148,-0.858,1.478
C2,-0.048,-0.163,0.213,-0.145,0.516,0.290
C3,-0.950,-0.945,-0.687,-1.505,-1.332,-1.552
C4,-0.580,-0.262,1.638,0.512,-2.019,0.923
C5,-0.094,1.285,-0.192,0.091,1.004,1.461
C6,0.330,1.904,-1.279,-0.347,0.538,-0.270
Cl7,0.897,1.121,-2.678,0.407,-0.300,-0.708
H8,1.352,-1.770,0.445,-0.043,0.390,0.164
H9,2.008,-0.165,0.865,0.000,-0.096,-0.280
H10,1.752,-0.698,-0.811,0.683,0.381,-1.347
H11,-0.650,-0.911,-1.771,-0.078,-0.008,1.115
H12,-0.992,-2.037,-0.394,0.051,1.127,-0.208
H13,-2.001,-0.542,-0.670,0.937,-0.408,0.155
H14,-1.598,0.084,1.702,-0.361,0.279,0.031
H15,0.046,0.284,2.374,-0.335,-0.307,-0.481
H16,-0.606,-1.386,1.942,0.145,1.873,-0.377
H17,-0.421,2.007,0.586,0.090,-0.598,-0.479
H18,0.260,2.979,-1.399,0.044,-0.180,0.086

Bond to hydrogen, length, relaxed length, force on H away from its neighbour:
C1–H8 1.105 1.092 -0.335
C1–H9 1.095 1.089 -0.227
C1–H10 1.048 1.088 1.506
C3–H11 1.125 1.087 -1.095
C3–H12 1.131 1.092 -1.144
C3–H13 1.126 1.090 -1.019
C4–H14 1.077 1.091 0.433
C4–H15 1.110 1.091 -0.659
C4–H16 1.165 1.091 -1.909
C5–H17 1.111 1.086 -0.751
C6–H18 1.084 1.079 -0.191

C=CS[C@@H](C=C)Oc1ccccc1

Energy above the relaxed shape: 0.387 eV

atom,x (Å),y (Å),z (Å),Fx (eV/Å),Fy (eV/Å),Fz (eV/Å)
C1,-1.851,-2.173,-2.257,0.015,-0.002,0.002
C2,-1.018,-1.133,-2.295,0.002,0.022,-0.003
S3,0.656,-1.257,-1.796,0.001,0.006,0.014
C4,0.924,0.461,-1.213,-0.007,-0.027,0.016
C5,0.769,1.428,-2.343,0.011,-0.003,-0.003
C6,-0.122,2.415,-2.381,0.006,0.003,-0.013
O7,0.057,0.831,-0.177,-0.256,0.113,0.262
C8,0.242,0.300,1.071,1.945,-1.153,-0.888
C9,-0.615,0.637,2.053,-4.891,4.226,-2.292
C10,-0.595,0.249,3.327,0.883,-1.276,2.156
C11,0.436,-0.613,3.697,0.115,-0.182,0.373
C12,1.360,-1.011,2.742,0.031,-0.040,0.047
C13,1.272,-0.564,1.425,0.286,-0.142,-0.247
H14,-1.548,-3.130,-1.855,-0.001,-0.008,0.002
H15,-2.855,-2.078,-2.642,-0.018,0.001,-0.006
H16,-1.323,-0.169,-2.682,0.000,-0.009,0.001
H17,1.964,0.457,-0.876,0.016,-0.004,0.003
H18,1.444,1.254,-3.172,-0.017,0.001,0.022
H19,-0.800,2.591,-1.560,-0.003,-0.001,0.007
H20,-0.176,3.068,-3.240,-0.003,-0.002,0.006
H21,-1.488,1.370,1.717,1.863,-1.550,0.684
H22,-1.324,0.568,4.057,-0.036,0.078,-0.181
H23,0.514,-0.967,4.714,0.047,-0.042,0.015
H24,2.162,-1.686,3.013,-0.031,0.026,-0.009
H25,1.992,-0.911,0.701,0.039,-0.037,0.033

Bond to hydrogen, length, relaxed length, force on H away from its neighbour:
C1–H14 1.081 1.081 0.008
C1–H15 1.079 1.079 0.019
C2–H16 1.083 1.083 -0.008
C4–H17 1.093 1.093 0.016
C5–H18 1.083 1.083 -0.028
C6–H19 1.079 1.079 0.007
C6–H20 1.080 1.080 -0.006
C9–H21 1.188 1.081 -2.518
C10–H22 1.080 1.080 -0.075
C11–H23 1.080 1.080 0.031
C12–H24 1.083 1.083 -0.041
C13–H25 1.078 1.078 0.016

CC(=O)C[C@@H]1CC[C@H](C)C1=O

Energy above the relaxed shape: 0.385 eV

atom,x (Å),y (Å),z (Å),Fx (eV/Å),Fy (eV/Å),Fz (eV/Å)
C1,-1.824,0.295,3.006,0.620,-1.210,0.781
C2,-1.015,0.024,1.768,-0.637,0.521,-0.769
O3,0.071,-0.500,1.763,0.126,-0.114,0.259
C4,-1.692,0.527,0.486,1.438,-0.650,-0.476
C5,-0.819,0.404,-0.780,0.418,-0.461,1.955
C6,-0.414,-0.972,-1.226,-1.073,-2.090,-1.320
C7,0.851,-0.769,-2.110,-1.984,-0.253,-0.782
C8,1.611,0.250,-1.349,0.393,2.232,-0.370
C9,2.623,-0.303,-0.391,-0.157,0.864,1.659
C10,0.519,1.093,-0.581,0.553,-2.181,-1.780
O11,0.706,2.094,0.012,0.378,1.853,1.191
H12,-2.850,-0.020,2.880,-0.268,-0.155,-0.173
H13,-1.382,-0.278,3.850,-0.290,0.638,-0.455
H14,-1.862,1.351,3.209,0.213,0.447,0.147
H15,-2.615,-0.008,0.361,-0.592,-0.118,-0.015
H16,-1.882,1.566,0.642,-0.446,0.748,0.168
H17,-1.287,0.918,-1.576,-0.668,0.601,-1.012
H18,-1.253,-1.507,-1.787,1.040,0.727,0.571
H19,-0.168,-1.642,-0.395,-0.019,0.382,0.050
H20,0.509,-0.428,-3.125,0.415,-0.009,0.891
H21,1.396,-1.680,-2.277,0.233,-0.477,0.074
H22,2.122,0.944,-2.047,-0.175,-0.135,0.440
H23,3.070,0.529,0.206,-0.284,-0.600,-0.487
H24,3.412,-0.813,-0.896,0.469,-0.473,-0.329
H25,2.120,-0.949,0.340,0.296,-0.085,-0.216

Bond to hydrogen, length, relaxed length, force on H away from its neighbour:
C1–H12 1.081 1.089 0.320
C1–H13 1.112 1.085 -0.790
C1–H14 1.076 1.091 0.459
C4–H15 1.074 1.093 0.569
C4–H16 1.068 1.093 0.832
C5–H17 1.057 1.097 1.350
C6–H18 1.142 1.090 -1.385
C6–H19 1.095 1.089 -0.200
C7–H20 1.124 1.091 -0.934
C7–H21 1.075 1.089 0.511
C8–H22 1.109 1.091 -0.442
C9–H23 1.117 1.088 -0.821
C9–H24 1.067 1.088 0.729
C9–H25 1.098 1.089 -0.229